Bond dissociation enthalpies (calculated, isolated molecules, 298.15 K, some bonds left out, machine-learned potential, ±0.5 kcal/mol)

CCCC(=O)C[N+](=O)[O-]:

bond: radicals formed, bond dissociation enthalpy (kcal/mol)
C-C: methyl radical ([CH3]) + [CH2]CC(=O)C[N+](=O)[O-], 89.9
C-C: ethyl radical ([CH2]C) + [CH2]C(=O)C[N+](=O)[O-], 83.5
C-C: [CH2]CC + O=[C]C[N+](=O)[O-], 86.5
C-C: CCC[C]=O + [CH2][N+](=O)[O-], 80.6
C-H: [CH2]CCC(=O)C[N+](=O)[O-] + hydrogen atom ([H]), 102.1
C-H: C[CH]CC(=O)C[N+](=O)[O-] + hydrogen atom ([H]), 99.1
C-H: CC[CH]C(=O)C[N+](=O)[O-] + hydrogen atom ([H]), 91.1
C-H: CCCC(=O)[CH][N+](=O)[O-] + hydrogen atom ([H]), 96.2
C-N: [CH2]C(=O)CCC + O=[N+][O-], 52.2

COC(=O)CC(=O)CF:

C-O: methyl radical ([CH3]) + [O]C(=O)CC(=O)CF, 89.7
C-O: methoxy radical (C[O]) + O=[C]CC(=O)CF, 100.7
C-C: CO[C]=O + [CH2]C(=O)CF, 85.7
C-C: [CH2]C(=O)OC + O=[C]CF, 80.4
C-C: COC(=O)C[C]=O + [CH2]F, 84.6
C-F: [CH2]C(=O)CC(=O)OC + fluorine atom ([F]), 104.6
C-H: [CH2]OC(=O)CC(=O)CF + hydrogen atom ([H]), 100.0
C-H: COC(=O)[CH]C(=O)CF + hydrogen atom ([H]), 94.1
C-H: COC(=O)CC(=O)[CH]F + hydrogen atom ([H]), 91.5

COC(=O)CC(=O)CN:

C-O: methyl radical ([CH3]) + NCC(=O)CC([O])=O, 88.6
C-O: methoxy radical (C[O]) + NCC(=O)C[C]=O, 100.3
C-C: CO[C]=O + [CH2]C(=O)CN, 86.4
C-C: [CH2]C(=O)OC + NC[C]=O, 78.1
C-C: COC(=O)C[C]=O + [CH2]N, 78.3
C-N: [CH2]C(=O)CC(=O)OC + amino radical ([NH2]), 80.6
C-H: [CH2]OC(=O)CC(=O)CN + hydrogen atom ([H]), 99.8
C-H: COC(=O)[CH]C(=O)CN + hydrogen atom ([H]), 92.7
C-H: COC(=O)CC(=O)[CH]N + hydrogen atom ([H]), 75.7
N-H: COC(=O)CC(=O)C[NH] + hydrogen atom ([H]), 100.7

COCC(=O)CC#N:

C-O: methyl radical ([CH3]) + N#CCC(=O)C[O], 84.8
C-O: methoxy radical (C[O]) + [CH2]C(=O)CC#N, 77.8
C-C: [CH2]OC + N#CC[C]=O, 81.7
C-C: COC[C]=O + [CH2]C#N, 74.9
C-C: [CH2]C(=O)COC + [C]#N, 111.8
C-H: [CH2]OCC(=O)CC#N + hydrogen atom ([H]), 97.8
C-H: CO[CH]C(=O)CC#N + hydrogen atom ([H]), 83.6
C-H: COCC(=O)[CH]C#N + hydrogen atom ([H]), 90.0

COCC(=O)CC(C)C:

C-O: methyl radical ([CH3]) + CC(C)CC(=O)C[O], 82.7
C-O: methoxy radical (C[O]) + [CH2]C(=O)CC(C)C, 78.4
C-C: [CH2]OC + CC(C)C[C]=O, 78.8
C-C: COC[C]=O + [CH2]C(C)C, 84.2
C-C: [CH2]C(=O)COC + isopropyl radical (C[CH]C), 81.6
C-C: C[CH]CC(=O)COC + methyl radical ([CH3]), 88.4
C-H: [CH2]OCC(=O)CC(C)C + hydrogen atom ([H]), 96.8
C-H: CO[CH]C(=O)CC(C)C + hydrogen atom ([H]), 84.2
C-H: COCC(=O)[CH]C(C)C + hydrogen atom ([H]), 91.3
C-H: COCC(=O)C[C](C)C + hydrogen atom ([H]), 96.6
C-H: [CH2]C(C)CC(=O)COC + hydrogen atom ([H]), 101.8

COCC(=O)CCN:

C-O: methyl radical ([CH3]) + NCCC(=O)C[O], 83.3
C-O: methoxy radical (C[O]) + [CH2]C(=O)CCN, 78.3
C-C: [CH2]OC + NCC[C]=O, 79.5
C-C: COC[C]=O + [CH2]CN, 85.6
C-C: [CH2]C(=O)COC + [CH2]N, 77.3
C-N: [CH2]CC(=O)COC + amino radical ([NH2]), 86.6
C-H: [CH2]OCC(=O)CCN + hydrogen atom ([H]), 96.8
C-H: CO[CH]C(=O)CCN + hydrogen atom ([H]), 84.1
C-H: COCC(=O)[CH]CN + hydrogen atom ([H]), 93.7
C-H: COCC(=O)C[CH]N + hydrogen atom ([H]), 92.0
N-H: COCC(=O)CC[NH] + hydrogen atom ([H]), 101.0

COCC(=O)C[N+](=O)[O-]:

C-O: methyl radical ([CH3]) + [O]CC(=O)C[N+](=O)[O-], 85.1
C-O: methoxy radical (C[O]) + [CH2]C(=O)C[N+](=O)[O-], 78.5
C-C: [CH2]OC + O=[C]C[N+](=O)[O-], 81.8
C-C: COC[C]=O + [CH2][N+](=O)[O-], 81.0
C-H: [CH2]OCC(=O)C[N+](=O)[O-] + hydrogen atom ([H]), 97.7
C-H: CO[CH]C(=O)C[N+](=O)[O-] + hydrogen atom ([H]), 83.9
C-H: COCC(=O)[CH][N+](=O)[O-] + hydrogen atom ([H]), 96.7
C-N: [CH2]C(=O)COC + O=[N+][O-], 51.4

COOCC(=O)CC=O:

C-O: methyl radical ([CH3]) + [O]OCC(=O)CC=O, 69.5
O-O: methoxy radical (C[O]) + [O]CC(=O)CC=O, 38.8
C-O: CO[O] + [CH2]C(=O)CC=O, 62.7
C-C: COOC[C]=O + [CH2]C=O, 76.9
C-C: [CH2]C(=O)COOC + formyl radical ([CH]=O), 76.8
C-H: COOCC(=O)[CH]C=O + hydrogen atom ([H]), 90.9
C-H: COOCC(=O)C[C]=O + hydrogen atom ([H]), 89.4